## Computed bonds broken and formed (gas phase, 298.15 K, bond dissociation enthalpies in kJ/mol, machine-learned potential, ±2 kJ/mol)

CC=NOC(=O)CCl + OO → CC=NOC(=O)C(O)Cl + O: ΔH -283 kJ/mol
  broken: C-H in CC=NOC(=O)CCl 385, O-O in OO 210
  formed: C-O in CC=NOC(=O)C(O)Cl 382, H-O in O 496